# Calculated reaction thermochemistry (gas phase, 298.15 K, ±0.8 kcal/mol)

| reaction | type | ΔH (kcal/mol) | Gibbs energy of reaction (kcal/mol) |
| --- | --- | --- | --- |
| CSc1ccc2nc(C3CC3)[nH]c2c1 + [H][H] -> CSc1ccc2nc(C(C)C)[nH]c2c1 | opening of the three-membered ring with hydrogen | -36.0 | -28.2 |
| CSc1ccc2nc(C3CC3)[nH]c2c1 + ClCl -> CSc1ccc2nc(C3CC3)[nH]c2c1Cl + Cl | chlorination of the aromatic ring | -29.5 | -28.8 |
| CSc1ccc2nc(C3CC3)[nH]c2c1 + OO -> CS(=O)c1ccc2nc(C3CC3)[nH]c2c1 + O | oxidation of the sulfur atom with hydrogen peroxide | -51.4 | -49.7 |
| CSc1ccc2nc(C3CC3)[nH]c2c1 + ClCl -> CSc1cc2[nH]c(C3CC3)nc2cc1Cl + Cl | chlorination of the aromatic ring | -28.2 | -27.5 |